## Enthalpies of homolysis (computed, isolated molecules, 298.15 K, ±1.9 kJ/mol)

### COCC(C)(N)C#N

| bond | radicals formed | enthalpy of homolysis (kJ/mol) |
| --- | --- | --- |
| C-O | [CH3] (methyl radical) + CC(N)(C#N)C[O] | 354 |
| C-O | C[O] (methoxy radical) + [CH2]C(C)(N)C#N | 368 |
| C-C | [CH2]OC + C[C](N)C#N | 299 |
| C-C | COC[C](N)C#N + [CH3] (methyl radical) | 313 |
| C-N | COC[C](C)C#N + [NH2] (amino radical) | 331 |
| C-C | COC[C](C)N + [C]#N | 466 |
| C-H | [CH2]OCC(C)(N)C#N + [H] (hydrogen atom) | 406 |
| C-H | CO[CH]C(C)(N)C#N + [H] (hydrogen atom) | 405 |
| C-H | [CH2]C(N)(C#N)COC + [H] (hydrogen atom) | 434 |
| N-H | COCC(C)([NH])C#N + [H] (hydrogen atom) | 435 |

### COCC(N)(C#N)CF

| bond | radicals formed | enthalpy of homolysis (kJ/mol) |
| --- | --- | --- |
| C-O | [CH3] (methyl radical) + N#CC(N)(C[O])CF | 355 |
| C-O | C[O] (methoxy radical) + [CH2]C(N)(C#N)CF | 362 |
| C-C | [CH2]OC + N#C[C](N)CF | 293 |
| C-N | COC[C](C#N)CF + [NH2] (amino radical) | 335 |
| C-C | COC[C](N)CF + [C]#N | 452 |
| C-C | COC[C](N)C#N + [CH2]F | 309 |
| C-F | [CH2]C(N)(C#N)COC + [F] (fluorine atom) | 468 |
| C-H | [CH2]OCC(N)(C#N)CF + [H] (hydrogen atom) | 407 |
| C-H | CO[CH]C(N)(C#N)CF + [H] (hydrogen atom) | 404 |
| N-H | COCC([NH])(C#N)CF + [H] (hydrogen atom) | 435 |
| C-H | COCC(N)(C#N)[CH]F + [H] (hydrogen atom) | 423 |

### COCC(N)C#N

| bond | radicals formed | enthalpy of homolysis (kJ/mol) |
| --- | --- | --- |
| C-O | [CH3] (methyl radical) + N#CC(N)C[O] | 355 |
| C-O | C[O] (methoxy radical) + [CH2]C(N)C#N | 365 |
| C-C | [CH2]OC + N#C[CH]N | 298 |
| C-N | COC[CH]C#N + [NH2] (amino radical) | 332 |
| C-C | COC[CH]N + [C]#N | 466 |
| C-H | [CH2]OCC(N)C#N + [H] (hydrogen atom) | 407 |
| C-H | CO[CH]C(N)C#N + [H] (hydrogen atom) | 405 |
| C-H | COC[C](N)C#N + [H] (hydrogen atom) | 346 |
| N-H | COCC([NH])C#N + [H] (hydrogen atom) | 431 |